Bond strengths of CCOC1CC(NC(=O)n2ncnn2)C(F)CN1, computed (isolated molecules, 298.15 K, some bonds left out, ±0.03 eV)

bond: radicals formed; bond dissociation enthalpy (eV)
- C-C: [CH3] + [CH2]OC1CC(NC(=O)n2ncnn2)C(F)CN1; 3.942
- C-O: [CH2]C + [O]C1CC(NC(=O)n2ncnn2)C(F)CN1; 3.844
- C-O: CC[O] + O=C(NC1C[CH]NCC1F)n1ncnn1; 3.698
- C-N: CCOC1CC([NH])C(F)CN1 + O=[C]n1ncnn1; 4.612
- C-N: CCOC1CC(N[C]=O)C(F)CN1 + C1=N[N]N=N1; 4.307
- C-F: CCOC1CC(NC(=O)n2ncnn2)[CH]CN1 + [F]; 5.073
- C-H: [CH2]COC1CC(NC(=O)n2ncnn2)C(F)CN1 + [H]; 4.474
- C-H: C[CH]OC1CC(NC(=O)n2ncnn2)C(F)CN1 + [H]; 4.177
- C-H: CCO[C]1CC(NC(=O)n2ncnn2)C(F)CN1 + [H]; 4.142
- C-H: CCOC1[CH]C(NC(=O)n2ncnn2)C(F)CN1 + [H]; 4.426
- C-H: CCOC1C[C](NC(=O)n2ncnn2)C(F)CN1 + [H]; 4.155
- N-H: CCOC1CC([N]C(=O)n2ncnn2)C(F)CN1 + [H]; 4.915
- C-H: CCOC1CC(NC(=O)n2n[c]nn2)C(F)CN1 + [H]; 5.260
- C-H: CCOC1CC(NC(=O)n2ncnn2)[C](F)CN1 + [H]; 4.415
- N-H: CCOC1CC(NC(=O)n2ncnn2)C(F)C[N]1 + [H]; 4.330